Calculated conformers (gas phase, atoms numbered as in the SMILES, hydrogens last, machine-learned potential, ±0.4 kJ/mol)

CC(=O)COc1cnc2occ(Cl)c2c1S(N)(=O)=O:

| conformer | shape | ΔE (kJ/mol) |
| --- | --- | --- |
| 1 | C1-C2-C4-O5 175°; C2-C4-O5-C6 -144°; C4-O5-C6-C7 -89°; C14-C15-S16-N17 -129°; C15-S16-N17-H27 134°; hydrogen bond N17-H···O3 2.02 Å | 0.0 |
| 2 | C1-C2-C4-O5 179°; C2-C4-O5-C6 -147°; C4-O5-C6-C7 -87°; C14-C15-S16-N17 -129°; C15-S16-N17-H27 -91°; hydrogen bond N17-H···O3 2.02 Å | 0.1 |
| 3 | C1-C2-C4-O5 165°; C2-C4-O5-C6 159°; C4-O5-C6-C7 20°; C14-C15-S16-N17 -132°; C15-S16-N17-H27 -90°; hydrogen bond N17-H···O3 2.08 Å | 9.2 |
| 4 | C1-C2-C4-O5 19°; C2-C4-O5-C6 -177°; C4-O5-C6-C7 0°; C14-C15-S16-N17 -60°; C15-S16-N17-H27 104° | 14.3 |
| 5 | C1-C2-C4-O5 -176°; C2-C4-O5-C6 -85°; C4-O5-C6-C7 107°; C14-C15-S16-N17 57°; C15-S16-N17-H27 121° | 15.0 |

O/C(=C/[C@H]1CO1)CCCl:

| conformer | shape | ΔE (kJ/mol) |
| --- | --- | --- |
| 1 | H10-O1-C2-C3 -2°; C2-C3-C4-C5 160°; O1-C2-C7-C8 -70°; C2-C7-C8-Cl9 178° | 0.0 |
| 2 | H10-O1-C2-C3 -157°; C2-C3-C4-C5 -111°; O1-C2-C7-C8 -81°; C2-C7-C8-Cl9 67° | 2.3 |
| 3 | H10-O1-C2-C3 -4°; C2-C3-C4-C5 -70°; O1-C2-C7-C8 -58°; C2-C7-C8-Cl9 -65° | 2.8 |
| 4 | H10-O1-C2-C3 160°; C2-C3-C4-C5 -90°; O1-C2-C7-C8 74°; C2-C7-C8-Cl9 -70° | 6.0 |
| 5 | H10-O1-C2-C3 1°; C2-C3-C4-C5 -137°; O1-C2-C7-C8 67°; C2-C7-C8-Cl9 -178° | 7.7 |

O/C(=C\[C@H]1CO1)CCCl:

| conformer | shape | ΔE (kJ/mol) |
| --- | --- | --- |
| 1 | H10-O1-C2-C3 -3°; C2-C3-C4-C5 -65°; O1-C2-C7-C8 -61°; C2-C7-C8-Cl9 -67°; hydrogen bond O1-H···O6 1.81 Å | 0.0 |
| 2 | H10-O1-C2-C3 -2°; C2-C3-C4-C5 -64°; O1-C2-C7-C8 -66°; C2-C7-C8-Cl9 178°; hydrogen bond O1-H···O6 1.81 Å | 0.5 |
| 3 | H10-O1-C2-C3 -1°; C2-C3-C4-C5 -67°; O1-C2-C7-C8 63°; C2-C7-C8-Cl9 -179°; hydrogen bond O1-H···O6 1.81 Å | 0.8 |
| 4 | H10-O1-C2-C3 -1°; C2-C3-C4-C5 -65°; O1-C2-C7-C8 179°; C2-C7-C8-Cl9 -71°; hydrogen bond O1-H···O6 1.80 Å | 5.4 |
| 5 | H10-O1-C2-C3 -2°; C2-C3-C4-C5 -65°; O1-C2-C7-C8 179°; C2-C7-C8-Cl9 -179°; hydrogen bond O1-H···O6 1.80 Å | 5.5 |

Cc1nnc(C[C@H]2CCSO2)n1B(O)O:

| conformer | shape | ΔE (kJ/mol) |
| --- | --- | --- |
| 1 | N4-C5-C6-C7 -89°; C5-C6-C7-C8 157°; C5-N12-B13-O14 -27°; N12-B13-O14-H26 -12°; N12-B13-O15-H27 176°; hydrogen bond O14-H···O11 1.77 Å | 0.0 |
| 2 | N4-C5-C6-C7 -84°; C5-C6-C7-C8 180°; C5-N12-B13-O14 -32°; N12-B13-O14-H26 -14°; N12-B13-O15-H27 -6°; hydrogen bond O14-H···O11 1.77 Å | 2.9 |
| 3 | N4-C5-C6-C7 0°; C5-C6-C7-C8 70°; C5-N12-B13-O14 1°; N12-B13-O14-H26 -179°; N12-B13-O15-H27 -180° | 16.7 |
| 4 | N4-C5-C6-C7 -98°; C5-C6-C7-C8 66°; C5-N12-B13-O14 179°; N12-B13-O14-H26 -180°; N12-B13-O15-H27 -180° | 18.0 |
| 5 | N4-C5-C6-C7 -97°; C5-C6-C7-C8 64°; C5-N12-B13-O14 176°; N12-B13-O14-H26 180°; N12-B13-O15-H27 179° | 20.5 |

F[C@H]1CCC=C1CCl:

| conformer | shape | ΔE (kJ/mol) |
| --- | --- | --- |
| 1 | C5-C6-C7-Cl8 -117° | 0.0 |
| 2 | C5-C6-C7-Cl8 -4° | 3.6 |
| 3 | C5-C6-C7-Cl8 108° | 9.9 |